Electron affinities of radicals, computed (isolated molecules, 298.15 K, ±0.5 kcal/mol):

| radical | anion | electron affinity (kcal/mol) |
| --- | --- | --- |
| CC(=O)NN1CCN([NH])CC1 | CC(=O)NN1CCN([NH-])CC1 | 13.6 |
| [CH2]C(=O)NN1CCN(N)CC1 | [CH2-]C(=O)NN1CCN(N)CC1 | 39.8 |
| CC(=O)[C]1CC1N(C)C | CC(=O)[C-]1CC1N(C)C | 42.0 |
| CC(=O)C1CCCC(C(F)(F)F)[N]1 | CC(=O)C1CCCC(C(F)(F)F)[N-]1 | 42.6 |
| [CH2]C(=O)C1CC1N(C)C | [CH2-]C(=O)C1CC1N(C)C | 43.7 |
| NC(=O)[C]1CN(C(N)=O)CCO1 | NC(=O)[C-]1CN(C(N)=O)CCO1 | 44.1 |
| [CH2]C(=O)NC1CCN(C(=O)OC)C(=O)C1 | [CH2-]C(=O)NC1CCN(C(=O)OC)C(=O)C1 | 45.7 |
| CC(=O)[N]N1CCN(N)CC1 | CC(=O)[N-]N1CCN(N)CC1 | 46.0 |
| [CH2]C(=O)C1CCCC(C(F)(F)F)N1 | [CH2-]C(=O)C1CCCC(C(F)(F)F)N1 | 53.0 |
| COC(=O)N1CCC(NC(C)=O)[CH]C1=O | COC(=O)N1CCC(NC(C)=O)[CH-]C1=O | 54.3 |
| C=Cc1cccc2c1[N]C(C(C)(C)C)=C2 | C=Cc1cccc2cc(C(C)(C)C)[n-]c12 | 60.2 |
| CSC[N]C(=O)OCSC | CSC[N-]C(=O)OCSC | 72.0 |
| [NH]C(=O)N1CCOC(C(N)=O)C1 | [NH-]C(=O)N1CCOC(C(N)=O)C1 | 72.8 |
| COC(=O)N1CCC([N]C(C)=O)CC1=O | COC(=O)N1CCC([N-]C(C)=O)CC1=O | 73.8 |
| CC([O])(O)c1ccc([N+](=O)[O-])cc1 | CC([O-])(O)c1ccc([N+](=O)[O-])cc1 | 74.1 |
| Cc1ccccc1C[N]c1ncnc2nsnc12 | Cc1ccccc1C[N-]c1ncnc2nsnc12 | 79.8 |
| [NH]C(=O)c1nccc(C(=O)O)n1 | [NH-]C(=O)c1nccc(C(=O)O)n1 | 80.0 |
| [NH]C(=O)C1CN(C(N)=O)CCO1 | [NH-]C(=O)C1CN(C(N)=O)CCO1 | 84.6 |
| NC(=O)c1nccc(C([O])=O)n1 | NC(=O)c1nccc(C(=O)[O-])n1 | 97.7 |